Bonds broken and formed, calculated (gas phase, 298.15 K, bond dissociation enthalpies in kJ/mol, ±2 kJ/mol):

CC(=O)OCC=CCO + C -> CCOC(C)=O + C=CCO
Broken: C-C in CC(=O)OCC=CCO 423.9, C-H in C 438.0
Formed: C-C in CCOC(C)=O 377.3, C-H in C=CCO 465.1
ΔH = 861.9 - 842.4 = 19.5 kJ/mol

CCC=CC(=O)CCC + Br -> CCC=CC(=O)Br + CCC
Broken: C-C in CCC=CC(=O)CCC 347.4, Br-H in Br 364.7
Formed: C-Br in CCC=CC(=O)Br 288.2, C-H in CCC 424.1
ΔH = 712.1 - 712.3 = -0.2 kJ/mol

N#CCCC(=O)CCO + O -> N#CCCC(=O)C(O)CO + [H][H]
Broken: C-H in N#CCCC(=O)CCO 393.0, O-H in O 496.4
Formed: C-O in N#CCCC(=O)C(O)CO 379.4, H-H in [H][H] 435.4
ΔH = 889.4 - 814.8 = 74.6 kJ/mol

COC(=O)OCP(C)C + ClCl -> Cl + COC(=O)OC(Cl)P(C)C
Broken: H-C in COC(=O)OCP(C)C 400.2, Cl-Cl in ClCl 242.0
Formed: H-Cl in Cl 431.1, C-Cl in COC(=O)OC(Cl)P(C)C 331.7
ΔH = 642.2 - 762.8 = -120.6 kJ/mol

NC(=O)CC(=O)O + S -> O=C(O)CC(=O)S + N
Broken: C-N in NC(=O)CC(=O)O 426.9, S-H in S 380.5
Formed: C-S in O=C(O)CC(=O)S 308.8, N-H in N 448.6
ΔH = 807.4 - 757.4 = 50.0 kJ/mol